Wheel of single atoms of Be and O, Be22O5, computed

Start (Å):
Be (4.84, -0.01, 0.04); Be (4.48, 1.68, -0.02); Be (3.49, 3.01, -0.10); Be (2.47, 4.28, -0.04); Be (0.81, 4.73, 0.07); Be (-0.86, 4.74, -0.03); Be (-2.40, 4.09, -0.03); Be (-3.63, 2.98, -0.15); Be (-4.55, 1.62, 0.02); Be (-4.87, -0.00, -0.09); Be (-4.54, -1.61, 0.05); Be (-3.65, -2.94, -0.04); Be (-2.46, -4.24, -0.01); Be (-0.90, -4.77, 0.00); Be (0.84, -4.58, 0.00); Be (2.29, -4.34, -0.10); Be (3.59, -3.03, 0.02); Be (4.49, -1.72, -0.02); O (-3.28, 0.12, 0.08); O (-1.65, 0.05, 0.01); O (-0.02, -0.02, -0.11); O (1.73, 0.01, -0.07); O (3.24, -0.04, -0.01); Be (-0.03, -3.17, -0.10); Be (0.06, -1.64, 0.06); Be (-0.03, 1.58, 0.01); Be (0.13, 3.20, 0.04)

Relaxed: Be22O5
Energy released: 924 kcal/mol, ±2%